## Geometry (calculated, isolated molecules, Å, at the energy minimum)

18
C4H9NO3S
H -1.02 0.56 0.86
O -0.64 1.86 -1.57
C -0.74 -1.12 -0.52
S 0.44 1.38 -0.77
H 1.86 2.77 0.22
H 0.82 -0.61 2.11
O -2.11 -1.20 -0.80
C -0.23 0.12 0.26
O 1.65 0.89 -1.36
C -0.25 -1.98 0.65
H 0.18 -2.94 0.41
C 0.69 -0.82 1.05
H 1.66 -0.91 0.57
N 0.87 2.57 0.29
H -2.30 -0.58 -1.51
H -1.06 -2.10 1.37
H 0.30 3.39 0.17
H -0.13 -1.28 -1.41

Structure: NS(=O)(=O)[C@@H]1CC[C@H]1O

27
C8H10FN3O4S
N 3.53 -0.91 0.55
H -3.87 1.54 -0.14
S -0.45 1.48 -1.42
C -2.35 0.86 1.33
O -0.55 -2.46 -0.44
H -3.12 0.52 2.02
C 1.56 -1.64 0.24
C 3.72 -2.19 0.14
C 0.10 -1.63 0.12
C 2.45 -2.68 -0.07
H -2.55 2.71 0.06
F 2.15 -3.90 -0.47
C -1.94 0.75 -0.80
O -0.41 -0.54 0.74
C -1.76 -0.21 0.41
H -2.39 0.31 -1.69
H -2.35 -1.11 0.30
O 0.31 0.42 -2.01
H 4.23 -0.23 0.78
H 0.68 2.97 -0.27
N 2.25 -0.55 0.62
O -0.82 2.63 -2.20
H 4.69 -2.63 0.03
C -2.81 1.66 0.09
H -1.56 1.38 1.87
N 0.29 2.05 -0.08
H 0.97 1.39 0.29

Structure: NS(=O)(=O)[C@@H]1CC[C@@H]1OC(=O)c1n[nH]cc1F

27
C8H10FN3O4S
H -0.87 0.61 3.95
N 0.71 -2.75 -1.48
C 0.64 -1.45 -3.31
N -1.76 2.10 -0.42
C 0.64 -0.34 -0.99
O -2.49 2.84 1.80
H 0.76 -4.48 -2.51
H -1.00 2.16 -1.09
H 1.25 1.15 0.93
H 0.68 -3.19 -4.71
H 0.25 1.87 3.39
C -0.19 0.91 3.16
N 0.72 -3.48 -2.59
H 0.51 -1.14 2.82
C 0.86 -0.12 2.68
F 0.58 -0.38 -4.09
H 1.88 -0.02 3.06
S -1.30 2.46 1.11
O 0.65 0.81 -1.37
H -1.57 0.18 1.59
H -2.58 2.64 -0.67
C 0.66 -1.49 -1.90
O -0.15 3.32 1.11
C 0.60 0.35 1.25
O 0.59 -0.71 0.30
C -0.77 0.90 1.72
C 0.68 -2.75 -3.73

Structure: NS(=O)(=O)[C@@H]1CC[C@H]1OC(=O)c1n[nH]cc1F

31
C11H15NO2S2
H 2.08 -2.05 2.93
C -2.54 1.39 -1.90
H 0.13 0.28 -2.10
C -0.94 2.67 -0.63
H 1.92 -2.87 1.35
C -1.88 0.64 0.31
S -0.78 -1.79 1.08
H -3.29 -0.38 -0.94
H 3.35 -0.19 1.80
C -1.68 2.48 -1.79
H 1.68 0.70 0.19
H -0.29 3.52 -0.54
C 1.74 -0.38 0.33
C -2.63 0.48 -0.85
H 3.73 -1.40 0.55
H -3.13 1.25 -2.79
H -0.47 1.90 1.32
H -2.90 -0.86 1.45
H -1.61 3.19 -2.60
N 0.25 -0.72 -1.95
C -1.04 1.75 0.41
S 1.69 -1.09 -1.30
H -0.51 -1.14 -1.43
H 0.62 -0.23 2.17
C 2.93 -0.95 1.13
H -1.68 0.03 2.36
O 1.72 -2.51 -1.14
C 0.80 -1.00 1.41
O 2.69 -0.41 -2.05
C -1.92 -0.40 1.39
C 1.96 -1.91 1.86

Structure: NS(=O)(=O)[C@@H]1CC[C@@H]1SCc1ccccc1

37
C11H20N2O3S
H -1.51 0.80 -3.27
O 4.28 -0.19 1.69
H -1.11 2.49 -1.34
O -2.37 -1.44 2.30
H 0.84 2.38 -0.00
H -3.39 1.76 -2.00
C -2.72 1.06 -1.51
C 1.07 -0.90 -0.46
O 3.91 -1.87 -0.11
H -3.33 0.44 -0.85
C -0.70 0.88 0.02
H -1.97 0.79 1.83
N 2.65 -2.03 2.02
H 0.47 0.71 -1.71
C 1.47 0.83 1.35
C 2.10 -0.05 0.28
H -2.78 -0.40 -3.10
H -1.55 -1.51 -1.27
H 1.55 -1.45 -1.26
H 2.99 -1.88 2.96
C -1.03 -0.78 -1.89
H -2.18 2.46 0.05
C -0.02 -0.00 -1.04
H 2.64 0.58 -0.44
C -1.69 1.83 -0.69
H -2.37 -2.40 2.26
H -0.49 -1.33 -2.66
H 0.63 -1.62 0.23
H 1.03 0.19 2.12
C 0.39 1.71 0.73
C -2.03 0.17 -2.54
C -1.47 0.16 1.09
H 2.71 -3.00 1.74
H 2.23 1.44 1.83
H -0.07 2.34 1.50
S 3.41 -1.05 0.94
N -1.58 -1.10 1.18

Structure: NS(=O)(=O)[C@@H]1CC[C@@]2(/C=N/O)CCCC[C@@H]2C1

37
C11H20N2O3S
H 1.34 -0.78 2.70
H -1.65 -2.55 -0.84
C 0.45 -0.98 2.10
C -1.70 -0.01 0.21
H -0.93 -0.62 -2.38
C 1.13 0.94 0.60
H 0.96 -3.05 1.83
H 2.35 0.84 -1.17
C -0.81 -2.32 -0.19
H 0.06 -2.85 -0.58
H 0.74 -1.04 -1.98
H -1.60 0.62 1.08
O 2.14 3.39 -2.30
C 0.70 -0.52 0.67
H -0.13 -2.76 3.18
S 1.93 3.06 -0.92
O -3.06 -0.73 -1.41
C -0.11 -0.42 -1.69
H -1.28 -3.86 1.24
N -2.88 0.07 -0.27
H 2.00 1.10 1.23
O 2.96 3.27 0.06
H 0.79 4.41 0.42
N 0.59 3.87 -0.41
H 0.33 1.59 0.99
H -3.98 -0.56 -1.63
C -1.08 -2.79 1.24
H -0.56 1.68 -1.53
H 1.52 -1.13 0.27
H -0.36 -0.40 2.55
H -1.98 -2.30 1.62
C 0.10 -2.47 2.15
H 0.20 4.43 -1.15
H 0.59 1.30 -2.81
C 1.44 1.35 -0.83
C 0.29 1.05 -1.79
C -0.50 -0.82 -0.26

Structure: NS(=O)(=O)[C@@H]1CC[C@@]2(/C=N\O)CCCC[C@@H]2C1